# Computed geometry of [N-]=[N+]=NCCC(F)F, C3H5F2N3 (isolated molecules, Å, at the energy minimum)

Rotational constants (GHz): 5.658, 0.873, 0.842

13
[N-]=[N+]=NCCC(F)F C3H5F2N3
F 1.16 1.88 -0.46
N 1.37 -3.26 1.13
H -0.62 -1.49 -1.05
H -1.70 0.43 0.13
C 0.03 1.64 0.25
C -0.03 -0.75 -0.50
F -0.69 2.79 0.27
H -1.01 0.91 -1.43
H 0.32 1.40 1.27
N 0.82 -2.29 0.95
N 0.20 -1.22 0.88
H 0.93 -0.62 -1.01
C -0.78 0.56 -0.43